Tautomeric equilibria, computed (gas phase, 298.15 K, ±0.018 to 0.04 eV):

tautomer A: tautomer B; ΔH (A to B) (eV); ΔG (A to B) (eV); B at equilibrium (%)
CC(=O)OC1=CC=NC(=Cc2ccccc2)N1: CC(=O)Oc1ccnc(Cc2ccccc2)n1; -0.956; -0.950; >99
C=C(O)OC1=CC=NC(=Cc2ccccc2)N1: CC(=O)Oc1ccnc(Cc2ccccc2)n1; -2.001; -2.010; >99
C=C(O)Oc1ccnc(Cc2ccccc2)n1: CC(=O)Oc1ccnc(Cc2ccccc2)n1; -0.826; -0.872; >99
C=C(O)OC1=NC(=Cc2ccccc2)NC=C1: CC(=O)Oc1ccnc(Cc2ccccc2)n1; -1.558; -1.596; >99
CC(O)=CSSCC(F)F: CC(=O)CSSCC(F)F; -0.240; -0.255; >99
C=C(O)CSSCC(F)F: CC(=O)CSSCC(F)F; -0.463; -0.500; >99
C=C(O)Nc1ccc2c(c1)C(N)NC(C(O)c1ncon1)C2: CC(=O)Nc1ccc2c(c1)C(N)NC(C(O)c1ncon1)C2; -1.087; -1.104; >99
CC(O)=Nc1ccc2c(c1)C(N)NC(C(O)c1ncon1)C2: CC(=O)Nc1ccc2c(c1)C(N)NC(C(O)c1ncon1)C2; -0.469; -0.485; >99
CC(=O)NC1=COC(=Cc2ccccc2)N1: CC(=O)Nc1coc(Cc2ccccc2)n1; -1.022; -1.015; >99
C=C(O)NC1=COC(=Cc2ccccc2)N1: CC(=O)Nc1coc(Cc2ccccc2)n1; -2.129; -2.140; >99
CC(O)=Nc1coc(Cc2ccccc2)n1: CC(=O)Nc1coc(Cc2ccccc2)n1; -0.301; -0.337; >99
C=C(O)Nc1coc(Cc2ccccc2)n1: CC(=O)Nc1coc(Cc2ccccc2)n1; -1.110; -1.118; >99
CC(C)C=C(O)NCCO: CC(C)CC(=O)NCCO; -1.186; -1.178; >99
CC(C)CC(O)=NCCO: CC(C)CC(=O)NCCO; -0.578; -0.577; >99
CSCC#CC=C(N)O: CSCC#CCC(N)=O; -0.702; -0.710; >99
CSCC#CCC(=N)O: CSCC#CCC(N)=O; -0.533; -0.545; >99